Enthalpies of homolysis (calculated, gas phase, 298.15 K, ±0.02 eV)

COc1ccccc1OC

bond: radicals formed; enthalpy of homolysis (eV)
C-H: COc1c[c]ccc1OC + hydrogen atom ([H]); 4.913
C-H: COc1[c]cccc1OC + hydrogen atom ([H]); 4.876
C-O: methoxy radical (C[O]) + COc1[c]cccc1; 4.266
C-H: [CH2]Oc1ccccc1OC + hydrogen atom ([H]); 4.224
C-O: methyl radical ([CH3]) + COc1ccccc1[O]; 2.617

COc1ccccc1OC(C)=O

C-H: COc1ccc[c]c1OC(C)=O + hydrogen atom ([H]); 4.970
C-H: COc1cc[c]cc1OC(C)=O + hydrogen atom ([H]); 4.936
C-H: COc1c[c]ccc1OC(C)=O + hydrogen atom ([H]); 4.899
C-H: COc1[c]cccc1OC(C)=O + hydrogen atom ([H]); 4.891
C-O: methoxy radical (C[O]) + CC(=O)Oc1[c]cccc1; 4.423
C-O: COc1[c]cccc1 + CC([O])=O; 4.285
C-H: [CH2]C(=O)Oc1ccccc1OC + hydrogen atom ([H]); 4.280
C-H: [CH2]Oc1ccccc1OC(C)=O + hydrogen atom ([H]); 4.236
C-C: COc1ccccc1O[C]=O + methyl radical ([CH3]); 4.072
C-O: COc1ccccc1[O] + acetyl radical (C[C]=O); 3.197
C-O: methyl radical ([CH3]) + CC(=O)Oc1ccccc1[O]; 2.745